Heats of reaction, calculated (isolated molecules, 298.15 K, machine-learned potential, ±3 kJ/mol)

{"reaction": "C#Cc1cc(Br)on1 + O[N+](=O)[O-] (nitric acid) -> C#Cc1noc(Br)c1[N+](=O)[O-] + O (water)", "type": "nitration of the aromatic ring with nitric acid", "delta_h_kj_per_mol": -81.0, "delta_g_kj_per_mol": -75.4}
{"reaction": "C#Cc1cc(Br)on1 + Cl (hydrogen chloride) -> C#Cc1cc(Cl)on1 + Br (hydrogen bromide)", "type": "exchange of bromine for chlorine", "delta_h_kj_per_mol": 3.5, "delta_g_kj_per_mol": 3.6}
{"reaction": "C#Cc1cc(Br)on1 + ClCl (chlorine) -> C#Cc1noc(Br)c1Cl + Cl (hydrogen chloride)", "type": "chlorination of the aromatic ring", "delta_h_kj_per_mol": -99.7, "delta_g_kj_per_mol": -98.2}
{"reaction": "C#Cc1cc(C=C)on1 + O (water) -> C#Cc1cc(C(C)O)on1", "type": "addition of water to the C=C bond", "delta_h_kj_per_mol": -34.6, "delta_g_kj_per_mol": 11.4}
{"reaction": "C#Cc1cc(C=C)on1 + Br (hydrogen bromide) -> C#Cc1cc(C(C)Br)on1", "type": "addition of hydrogen bromide to the C=C bond", "delta_h_kj_per_mol": -59.9, "delta_g_kj_per_mol": -15.3}
{"reaction": "C#Cc1cc(C=C)on1 + O[N+](=O)[O-] (nitric acid) -> C#Cc1noc(C=C)c1[N+](=O)[O-] + O (water)", "type": "nitration of the aromatic ring with nitric acid", "delta_h_kj_per_mol": -94.0, "delta_g_kj_per_mol": -88.5}